Tautomers, computed (isolated molecules, 298.15 K, ±0.5 kcal/mol):

| tautomer A | tautomer B | ΔH (A to B) (kcal/mol) | ΔG (A to B) (kcal/mol) | B at equilibrium (%) |
| --- | --- | --- | --- | --- |
| CSc1nc(N(C)C)c[nH]1 | CSc1ncc(N(C)C)[nH]1 | 2.9 | 2.8 | <1 |
| CC(=O)c1cnc2ccnnc2c1 | C=C(O)c1cnc2ccnnc2c1 | 11.2 | 11.6 | <1 |
| CC(=O)C1CCCC(C=O)C1 | CC(O)=C1CCCC(C=O)C1 | 11.4 | 11.3 | <1 |
| CC(=O)C1CCCC(C=O)C1 | CC(=O)C1CCCC(=CO)C1 | 7.8 | 7.6 | <1 |
| CC(=O)C1CCCC(C=O)C1 | C=C(O)C1CCCC(=CO)C1 | 19.0 | 19.5 | <1 |
| CC(=O)C1CCCC(C=O)C1 | CC(O)=C1CCCC(=CO)C1 | 19.3 | 19.3 | <1 |
| CCC(N)C(=O)OCO | CCC(N)=C(O)OCO | 22.9 | 23.1 | <1 |
| CCC(N)C(=O)OCO | CC=C(N)C(O)OCO | 20.7 | 20.6 | <1 |
| CCC(N)C(=O)OCO | CCC(=N)C(O)OCO | 18.2 | 18.6 | <1 |